Distorted molecules, calculated positions (Å) and forces (eV/Å, ±0.009). Atoms in the order of the SMILES, hydrogens last

**N#Cc1ccc(-c2cc(CO)on2)cc1**

Energy above the relaxed shape: 0.510 eV

| atom | x (Å) | y (Å) | z (Å) | Fx (eV/Å) | Fy (eV/Å) | Fz (eV/Å) |
| --- | --- | --- | --- | --- | --- | --- |
| N1 | -4.485 | -1.876 | 3.791 | -4.082 | -1.510 | 3.174 |
| C2 | -3.643 | -1.569 | 3.127 | 5.237 | 1.917 | -3.867 |
| C3 | -2.519 | -1.138 | 2.261 | -0.571 | -1.239 | 1.838 |
| C4 | -2.803 | -0.534 | 1.070 | -0.393 | 0.047 | -0.111 |
| C5 | -1.757 | -0.164 | 0.271 | 0.262 | 0.875 | -1.545 |
| C6 | -0.458 | -0.400 | 0.656 | 1.935 | 0.531 | -0.864 |
| C7 | 0.674 | 0.022 | -0.257 | 0.287 | -0.506 | 1.235 |
| C8 | 0.616 | 0.649 | -1.538 | 1.326 | -0.224 | 0.280 |
| C9 | 1.933 | 0.790 | -1.878 | -0.002 | 0.014 | 0.160 |
| C10 | 2.630 | 1.398 | -3.089 | 1.954 | -1.347 | 2.682 |
| O11 | 3.345 | 2.566 | -2.682 | -0.770 | 0.255 | -0.910 |
| O12 | 2.732 | 0.302 | -0.860 | -0.244 | 0.672 | -1.720 |
| N13 | 1.950 | -0.176 | 0.139 | -2.140 | 0.097 | -0.096 |
| C14 | -0.146 | -1.014 | 1.880 | -1.049 | 0.301 | -1.437 |
| C15 | -1.186 | -1.413 | 2.658 | -1.288 | 0.223 | 0.469 |
| H16 | -3.813 | -0.377 | 0.763 | -0.431 | 0.120 | -0.052 |
| H17 | -1.947 | 0.349 | -0.690 | 0.083 | -0.436 | 0.674 |
| H18 | -0.213 | 0.967 | -2.134 | -0.243 | -0.034 | 0.011 |
| H19 | 3.361 | 0.622 | -3.440 | -0.782 | 0.678 | -0.200 |
| H20 | 1.902 | 1.655 | -3.803 | -0.627 | 0.383 | -0.977 |
| H21 | 4.018 | 2.333 | -2.055 | 0.269 | -0.334 | 0.309 |
| H22 | 0.858 | -1.218 | 2.088 | 1.206 | -0.195 | 0.530 |
| H23 | -1.020 | -1.891 | 3.598 | 0.062 | -0.289 | 0.415 |

Bond to hydrogen, length, relaxed length, force on H away from its neighbour:
C4–H16 1.067 1.080 0.440
C5–H17 1.106 1.079 -0.802
C8–H18 1.069 1.074 0.172
C10–H19 1.122 1.092 -0.916
C10–H20 1.052 1.086 1.191
O11–H21 0.949 0.961 0.477
C14–H22 1.045 1.080 1.302
C15–H23 1.068 1.080 0.504

**C=CO[C@@H](/C=C\c1ccc(F)cc1)C(=O)O**

Energy above the relaxed shape: 11.822 eV

| atom | x (Å) | y (Å) | z (Å) | Fx (eV/Å) | Fy (eV/Å) | Fz (eV/Å) |
| --- | --- | --- | --- | --- | --- | --- |
| C1 | -0.886 | -2.535 | -0.572 | 3.815 | 3.400 | -0.704 |
| C2 | 0.198 | -2.661 | -1.459 | -2.482 | -2.760 | -1.522 |
| O3 | 1.056 | -1.685 | -2.062 | -1.780 | -6.416 | -0.582 |
| C4 | 1.088 | -0.579 | -1.379 | -3.859 | 3.621 | 1.142 |
| C5 | 1.577 | -0.775 | -0.001 | 6.761 | -2.861 | -8.384 |
| C6 | 1.127 | -0.290 | 1.001 | -2.764 | 6.079 | 12.073 |
| C7 | -0.219 | 0.806 | 1.386 | 14.545 | 0.401 | -20.841 |
| C8 | -0.559 | 0.491 | 2.399 | -14.026 | -5.467 | 23.995 |
| C9 | -2.054 | 1.160 | 2.755 | 7.524 | 3.035 | -6.170 |
| C10 | -2.345 | 2.241 | 1.730 | 0.423 | -8.303 | 8.358 |
| F11 | -3.597 | 2.426 | 1.862 | -4.158 | 3.090 | -1.311 |
| C12 | -1.615 | 2.261 | 0.635 | -2.170 | 6.659 | -5.044 |
| C13 | -0.437 | 1.740 | 0.412 | 2.976 | -1.096 | -3.286 |
| C14 | 1.793 | 0.393 | -2.255 | 5.843 | -10.698 | -0.009 |
| O15 | 1.657 | 1.464 | -2.389 | -3.889 | 13.728 | -0.642 |
| O16 | 2.945 | -0.108 | -2.933 | -0.502 | -1.144 | 0.224 |
| H17 | -0.866 | -1.523 | 0.011 | -0.846 | -2.243 | -0.913 |
| H18 | -1.564 | -3.341 | -0.370 | 0.112 | -0.147 | 0.055 |
| H19 | 0.202 | -3.726 | -2.035 | 0.621 | 2.944 | 1.175 |
| H20 | -0.044 | -0.118 | -1.317 | 2.337 | -0.815 | -0.059 |
| H21 | 2.681 | -1.121 | -0.005 | -1.931 | -0.201 | 0.084 |
| H22 | 1.813 | -0.379 | 2.012 | -1.984 | 0.064 | -2.379 |
| H23 | -0.422 | -0.364 | 3.187 | 0.591 | 1.639 | -2.107 |
| H24 | -2.439 | 0.596 | 3.480 | -2.648 | -1.076 | 2.896 |
| H25 | -2.033 | 3.070 | -0.044 | 0.519 | -1.114 | 0.138 |
| H26 | 0.276 | 1.785 | -0.597 | -2.358 | 0.330 | 3.011 |
| H27 | 3.305 | 0.635 | -3.471 | -0.669 | -0.648 | 0.799 |

Bond to hydrogen, length, relaxed length, force on H away from its neighbour:
C1–H17 1.168 1.079 -2.413
C1–H18 1.072 1.078 0.050
C2–H19 1.211 1.080 -3.146
C4–H20 1.224 1.090 -2.472
C5–H21 1.157 1.083 -1.783
C6–H22 1.225 1.084 -3.079
C8–H23 1.171 1.083 -2.546
C9–H24 0.996 1.079 3.741
C12–H25 1.136 1.080 -1.067
C13–H26 1.236 1.081 -3.805
O16–H27 0.985 0.966 -1.169